## Reaction enthalpies from bond strengths, computed (gas phase, 298.15 K, bond dissociation enthalpies in kcal/mol, machine-learned potential, ±0.6 kcal/mol)

OC1C=CC(c2ccccc2)C=C1 + methane (C) -> toluene (Cc1ccccc1) + OC1C=CCC=C1: ΔH 3.9 kcal/mol
  broken: C-C in OC1C=CC(c2ccccc2)C=C1 78.5, C-H in methane (C) 104.7
  formed: C-C in toluene (Cc1ccccc1) 103.0, C-H in OC1C=CCC=C1 76.3